## Computed geometry (isolated molecules, Å, at the energy minimum)

59
C19H35NO2S2
H -0.33 2.96 2.06
C -0.81 2.04 2.37
H 4.32 -1.58 -0.27
H -4.29 -3.37 -1.00
H 2.17 -0.73 0.70
C -0.75 1.03 1.21
C 3.36 -1.89 -0.68
C -2.89 1.02 3.38
H 0.20 0.48 1.25
H -0.23 1.65 3.21
H 1.03 3.22 -2.30
C 0.55 -1.42 -1.42
H 0.37 -0.38 -1.14
H 1.74 -2.52 -2.84
C -3.03 -2.06 0.98
S -0.31 -2.26 1.17
C 2.26 -1.77 0.37
H 3.78 -1.24 -2.69
C -2.25 -0.22 2.76
H -2.88 -3.14 0.87
H 4.58 0.59 -0.42
H 0.51 3.19 0.12
H -2.78 0.98 4.47
H -2.81 2.64 1.95
H -0.38 -1.79 -1.87
H -5.16 -1.94 -1.61
C 0.32 2.30 -0.49
C -1.90 0.05 1.30
H -2.27 3.09 3.55
H -3.41 -2.02 -1.73
C 3.01 -1.08 -1.93
C -2.24 2.29 2.81
H -1.70 -1.18 -0.47
H 4.91 0.60 -2.16
H 3.47 -2.93 -0.98
H 1.02 -3.28 -0.50
C -4.26 -2.27 -1.10
H 0.02 1.79 -2.55
C 4.02 2.42 -1.42
O -0.86 1.65 -0.07
C 0.15 2.68 -1.94
C 1.66 -1.49 -2.47
O 2.94 0.32 -1.66
C 4.19 0.92 -1.39
S -3.31 -1.71 2.74
H 3.64 2.74 -2.39
H 1.41 -0.86 -3.32
H -5.00 -1.69 0.71
H -0.72 3.32 -2.06
H 4.98 2.91 -1.23
H 2.52 -2.36 1.25
H 3.32 2.73 -0.65
N -4.15 -1.58 0.18
H 1.18 1.63 -0.38
C 0.92 -2.23 -0.19
H -2.77 0.52 0.83
H -1.34 -0.49 3.30
H -3.96 1.02 3.17
C -1.75 -1.30 0.61
SMILES: CCO[C@H]1CCC[C@H]2S[C@@H](NC)[C@H](S[C@@H]3CC[C@H](OCC)CC3)[C@@H]21

59
C19H35NO2S2
H -4.04 2.45 -2.20
H 3.53 3.31 5.36
H -1.50 -4.78 -1.26
H -3.91 -2.29 -2.84
N -2.66 1.58 -0.83
H 1.15 -3.30 0.18
H -3.19 -2.44 -4.44
H 3.12 2.95 0.25
H -0.08 -2.79 -1.65
H 0.67 -2.32 2.43
H -4.11 3.04 -0.52
C -1.99 -1.35 -3.01
H -2.62 -1.30 -0.98
H -2.77 3.52 -1.57
C 1.88 -0.11 0.58
C 3.50 4.11 4.62
H 1.21 1.89 2.36
C -2.35 -3.79 -2.98
C -0.90 -0.09 -1.24
C 2.75 0.60 1.61
H -0.07 -4.55 0.48
C -1.03 -2.68 -1.13
C 2.21 1.99 1.92
H -1.46 -3.97 -3.59
H 3.15 5.02 5.10
H -1.07 -1.50 -3.58
H 3.77 0.72 1.23
H -0.55 -3.56 2.71
H -3.05 -4.60 -3.20
C 0.21 -3.52 0.71
H 0.89 -0.30 1.00
C 2.58 3.74 3.48
H 1.71 3.81 0.86
H -2.87 -3.74 -0.88
H 0.20 2.06 0.01
C 1.73 0.72 -0.69
C 1.22 2.12 -0.38
C 0.38 -3.34 2.20
H -3.28 0.84 -0.52
C 2.11 2.82 0.65
H 4.51 4.28 4.25
H -0.78 0.06 -0.17
H 2.31 -1.08 0.33
C -1.67 -1.37 -1.53
C -1.97 -3.83 -1.50
C -3.45 2.70 -1.31
H 1.17 2.71 -1.30
H -1.13 1.88 -2.16
C -1.75 1.06 -1.82
H 2.81 0.03 2.53
S -2.58 0.34 -3.34
C -2.97 -2.45 -3.38
O -0.79 -2.62 0.27
H 2.72 0.81 -1.17
O 3.08 2.56 2.88
S 0.77 -0.13 -1.98
H 2.54 4.56 2.75
H 1.56 3.56 3.85
H 1.15 -4.02 2.57
SMILES: CCO[C@H]1CCC[C@H]2S[C@@H](NC)[C@H](S[C@@H]3CC[C@@H](OCC)CC3)[C@@H]21

19
C6H12O
C 0.21 1.20 2.79
H 1.25 -1.38 -0.49
H -0.54 1.01 -1.10
H -0.82 1.45 3.04
C -0.38 0.04 -0.61
C 0.39 1.15 1.29
H 0.86 1.96 3.22
H -2.22 -0.75 -1.64
H 1.42 0.89 1.04
H -1.38 -1.86 -0.53
H 0.16 2.12 0.84
H -0.18 -0.76 -3.13
C -1.26 -1.04 -1.24
H 0.10 -2.38 -2.47
H 1.68 -0.05 -1.59
H 0.45 0.24 3.24
C -0.09 -1.34 -2.22
O -0.49 0.17 0.78
C 0.86 -0.66 -1.21
SMILES: CCOC1CCC1

27
C8H17NO
C -1.45 -0.76 -1.99
H -1.19 0.83 -3.40
C 0.75 -0.28 0.96
H -2.62 1.00 -2.37
H -0.83 -1.48 -2.54
H 0.81 -0.92 1.85
C -0.11 -1.02 -0.09
C 1.20 -1.65 -0.63
H 2.12 0.34 -0.60
N 0.40 1.07 1.30
H 1.49 1.09 3.13
H -0.88 -1.70 0.29
H 2.38 1.61 1.68
H 1.28 -1.72 -1.71
C 1.98 -0.51 0.07
H 1.40 -2.62 -0.18
H -0.94 0.53 2.87
H -2.62 -0.18 -3.69
H 1.17 2.67 2.40
H 2.92 -0.76 0.56
O -0.68 -0.11 -1.00
H -1.16 2.15 2.18
C -0.91 1.12 1.94
C -2.01 0.29 -2.92
C 1.41 1.63 2.18
H -1.65 0.73 1.25
H -2.26 -1.33 -1.51
SMILES: CCO[C@H]1CC[C@H]1N(C)C

27
C8H17NO
H -1.19 -0.36 -0.84
C 2.20 -2.40 -0.27
H 0.35 -3.08 1.48
N 0.89 -1.81 -0.09
H -2.82 0.99 0.15
H 1.58 0.16 0.28
C -2.04 1.71 0.44
C 0.16 1.13 -1.70
H -0.50 1.35 -2.54
H 0.85 -0.77 -2.54
H -1.93 2.43 -0.38
H 2.21 0.29 -2.13
C -2.41 2.41 1.73
C 0.92 -0.40 -0.40
C 1.20 0.00 -1.86
H 0.62 2.05 -1.34
H -1.64 3.13 2.00
H -0.54 -1.55 1.42
H -2.51 1.69 2.54
O -0.82 1.02 0.64
H 2.52 -2.28 -1.31
H 2.96 -1.94 0.38
H 2.16 -3.46 -0.05
H -3.35 2.94 1.61
C 0.43 -2.01 1.28
H 1.13 -1.57 2.01
C -0.41 0.33 -0.51
SMILES: CCO[C@H]1CC[C@@H]1N(C)C

26
C8H15NO2
H -0.60 -1.65 3.34
H 2.90 1.98 -1.63
C -0.99 -0.87 -0.51
H -2.72 -1.37 -1.86
H 0.90 1.08 -1.91
H 0.91 -2.11 0.72
C 0.07 -2.23 2.70
H -0.31 -1.42 -1.17
O 1.13 1.82 1.13
H 2.73 3.33 -0.49
O -1.05 -1.45 0.76
C 2.73 2.24 -0.59
H -2.44 1.56 -1.77
H -1.34 0.54 -2.72
C -0.72 0.66 -0.63
C 1.42 1.72 -0.05
C 0.23 -1.54 1.37
H -3.10 -0.44 -0.39
H 1.03 -2.32 3.20
H 0.65 -0.53 1.50
C -1.79 0.69 -1.73
H 3.54 1.85 0.02
H -0.35 -3.22 2.57
H -1.05 1.15 0.28
C -2.35 -0.63 -1.16
N 0.59 1.15 -0.96
SMILES: CCO[C@H]1CC[C@@H]1NC(C)=O